Reaction energies (computed, isolated molecules, 298.15 K, from a machine-learned potential, ±4 kJ/mol)

reaction: type | reaction enthalpy (kJ/mol) | Gibbs energy of reaction (kJ/mol) | log10 K
C#CC(C)COC(C)=O + chlorine, ClCl → C#CC(C)COC(=O)CCl + hydrogen chloride, Cl: chlorination of a saturated carbon | -96 | -92 | 16.1
N#CCC=C(c1ccc(F)cc1)C1CC1 + chlorine, ClCl → N#CCC=C(c1ccc(F)c(Cl)c1)C1CC1 + hydrogen chloride, Cl: chlorination of the aromatic ring | -110 | -107 | 18.8
FC(F)C=CCCl + 1,3-butadiene, C=CC=C → FC(F)C1CC=CCC1CCl: Diels-Alder reaction with 1,3-butadiene | -179 | -113 | 19.8
O=Cc1cocc1[N+](=O)[O-] + chlorine, ClCl → O=Cc1coc(Cl)c1[N+](=O)[O-] + hydrogen chloride, Cl: chlorination of the aromatic ring | -98 | -95 | 16.7
C=C(COC=CCO)c1ccc(N)cc1 + 1,3-butadiene, C=CC=C → Nc1ccc(C2(COC=CCO)CC=CCC2)cc1: Diels-Alder reaction with 1,3-butadiene | -149 | -87 | 15.3
O=C(CCCO)OO[N+](=O)[O-] → C=CCC(=O)OO[N+](=O)[O-] + water, O: loss of water | 43 | -7 | 1.2
Nc1csc(-c2ccccc2)n1 + nitric acid, O[N+](=O)[O-] → Nc1csc(-c2cccc([N+](=O)[O-])c2)n1 + water, O: nitration of the aromatic ring with nitric acid | -126 | -120 | 21.0
O=[N+]([O-])N1CCC(Cc2ccccc2)C1 + chlorine, ClCl → O=[N+]([O-])N1CCC(Cc2ccccc2Cl)C1 + hydrogen chloride, Cl: chlorination of the aromatic ring | -126 | -122 | 21.4
O=Cc1cc2ccc(F)cc2o1 + methane, C → formaldehyde, C=O + Cc1cc2ccc(F)cc2o1: exchange of groups with methane | 34 | 28 | -5.0
CC(=O)Nc1cccc2cc(CN)[nH]c12 + water, O → acetic acid, CC(=O)O + NCc1cc2cccc(N)c2[nH]1: hydrolysis of the C(=O)-N bond | 17 | 10 | -1.7
Fc1ccc(Cc2ccccc2)nc1 + nitric acid, O[N+](=O)[O-] → O=[N+]([O-])c1ccc(Cc2ccc(F)cn2)cc1 + water, O: nitration of the aromatic ring with nitric acid | -130 | -123 | 21.5